**Conformers, calculated (isolated molecules, atoms numbered as in the SMILES, hydrogens last, ±0.004 eV)**

**O=C(c1ccccc1[N+](=O)[O-])N(CCO)c1nccnn1**

conformer: shape, relative energy (eV)
1: O1-C2-C3-C4 -91°; C7-C8-N9-O10 -172°; O1-C2-N12-C13 8°; C2-N12-C13-C14 77°; N12-C13-C14-O15 51°; hydrogen bond O15-H···N21 2.13 Å, 0.000
2: O1-C2-C3-C4 89°; C7-C8-N9-O10 170°; O1-C2-N12-C13 -8°; C2-N12-C13-C14 86°; N12-C13-C14-O15 -83°; hydrogen bond O15-H···O1 1.98 Å, 0.092
3: O1-C2-C3-C4 95°; C7-C8-N9-O10 -12°; O1-C2-N12-C13 -11°; C2-N12-C13-C14 89°; N12-C13-C14-O15 -78°; hydrogen bond O15-H···O1 1.98 Å, 0.093
4: O1-C2-C3-C4 -89°; C7-C8-N9-O10 11°; O1-C2-N12-C13 2°; C2-N12-C13-C14 -89°; N12-C13-C14-O15 175°, 0.127
5: O1-C2-C3-C4 63°; C7-C8-N9-O10 -163°; O1-C2-N12-C13 9°; C2-N12-C13-C14 79°; N12-C13-C14-O15 -179°, 0.144

**O=C(c1ccccc1[N+](=O)[O-])N(CCO)c1nnsn1**

1: O1-C2-C3-C4 84°; C7-C8-N9-O10 174°; O1-C2-N12-C13 -5°; C2-N12-C13-C14 -87°; N12-C13-C14-O15 51°; hydrogen bond O15-H···O1 2.28 Å, 0.000
2: O1-C2-C3-C4 89°; C7-C8-N9-O10 -9°; O1-C2-N12-C13 -6°; C2-N12-C13-C14 -77°; N12-C13-C14-O15 -50°; hydrogen bond O15-H···N17 2.28 Å, 0.020
3: O1-C2-C3-C4 -89°; C7-C8-N9-O10 9°; O1-C2-N12-C13 6°; C2-N12-C13-C14 79°; N12-C13-C14-O15 51°, 0.048
4: O1-C2-C3-C4 -90°; C7-C8-N9-O10 11°; O1-C2-N12-C13 -3°; C2-N12-C13-C14 -89°; N12-C13-C14-O15 -61°, 0.060
5: O1-C2-C3-C4 91°; C7-C8-N9-O10 -12°; O1-C2-N12-C13 -6°; C2-N12-C13-C14 84°; N12-C13-C14-O15 -83°; hydrogen bond O15-H···O1 1.99 Å, 0.076

**O=C(c1ccccn1)[C@@H]1CCC[C@@H]2CCCC[C@H]2CC1**

1: O1-C2-C3-C4 -5°; O1-C2-C9-C10 101°; C12 on C13 equatorial; C19 on C18 equatorial, 0.000
2: O1-C2-C3-C4 5°; O1-C2-C9-C10 23°; C12 on C13 equatorial; C19 on C18 equatorial, 0.004
3: O1-C2-C3-C4 -5°; O1-C2-C9-C10 100°; C12 on C13 equatorial; C19 on C18 equatorial, 0.063
4: O1-C2-C3-C4 -8°; O1-C2-C9-C10 102°; C12 on C13 equatorial; C19 on C18 equatorial, 0.063